Enthalpies of homolysis (computed, isolated molecules, 298.15 K, machine-learned potential, ±0.019 eV)

BrCc1ncns1

bond: radicals formed; enthalpy of homolysis (eV)
C-Br: [Br] (bromine atom) + [CH2]c1ncns1; 2.445
C-C: [CH2]Br + [c]1ncns1; 4.437
C-H: Br[CH]c1ncns1 + [H] (hydrogen atom); 3.775
C-H: BrCc1n[c]ns1 + [H] (hydrogen atom); 4.941

BrCc1nnn[nH]1

C-Br: [Br] (bromine atom) + [CH2]c1nnn[nH]1; 2.583
C-C: [CH2]Br + [c]1nnn[nH]1; 4.824
C-H: Br[CH]c1nnn[nH]1 + [H] (hydrogen atom); 3.917
N-H: BrCC1=NN=N[N]1 + [H] (hydrogen atom); 4.740

Brc1cc[nH]c1

C-Br: [Br] (bromine atom) + [c]1cc[nH]c1; 3.770
C-H: Brc1[c]c[nH]c1 + [H] (hydrogen atom); 5.240
C-H: Brc1c[c][nH]c1 + [H] (hydrogen atom); 5.197
N-H: BrC1=C[N]C=C1 + [H] (hydrogen atom); 4.076
C-H: Brc1[c][nH]cc1 + [H] (hydrogen atom); 5.268

Brc1ccnnc1

C-Br: [Br] (bromine atom) + [c]1ccnnc1; 3.449
C-H: Brc1[c]cnnc1 + [H] (hydrogen atom); 4.889
C-H: Brc1c[c]nnc1 + [H] (hydrogen atom); 4.728
C-H: Brc1[c]nncc1 + [H] (hydrogen atom); 4.767

Brc1ccnnn1

C-Br: [Br] (bromine atom) + [c]1ccnnn1; 3.282
C-H: Brc1[c]cnnn1 + [H] (hydrogen atom); 4.883
C-H: Brc1c[c]nnn1 + [H] (hydrogen atom); 4.696

Brc1ccsn1

C-Br: [Br] (bromine atom) + [c]1ccsn1; 3.446
C-H: Brc1[c]csn1 + [H] (hydrogen atom); 5.113
C-H: Brc1c[c]sn1 + [H] (hydrogen atom); 5.077

Brc1cn[nH]c1

C-Br: [Br] (bromine atom) + [c]1cn[nH]c1; 3.760
C-H: Brc1[c]n[nH]c1 + [H] (hydrogen atom); 5.159
N-H: BrC1=C[N]N=C1 + [H] (hydrogen atom); 4.565
C-H: Brc1[c][nH]nc1 + [H] (hydrogen atom); 5.252

Brc1cnoc1

C-Br: [Br] (bromine atom) + [c]1cnoc1; 3.734
C-H: Brc1[c]noc1 + [H] (hydrogen atom); 5.141
C-H: Brc1[c]onc1 + [H] (hydrogen atom); 5.221